Electron affinities of radicals, calculated (isolated molecules, 298.15 K, ±1.8 kJ/mol)

radical: anion | electron affinity (kJ/mol)
N=C(O)[CH]C(=O)O: N=C(O)[CH-]C(=O)O | 264.4
N=C(O)CC([O])=O: N=C(O)CC(=O)[O-] | 424.6
N=C([O])CC(F)F: N=C([O-])CC(F)F | 315.2
N=C([O])CC(N)=O: N=C([O-])CC(N)=O | 339.5
N=C(O)[CH]C(N)=O: N=C(O)[CH-]C(N)=O | 252.8